Computed bonds broken and formed (isolated molecules, 298.15 K, bond dissociation enthalpies in kcal/mol, ±0.5 kcal/mol)

C=Cc1nc(CN)cs1 + S (hydrogen sulfide) -> C=Cc1nc(S)cs1 + CN (methylamine); broken C-C in C=Cc1nc(CN)cs1 99.3, S-H in S (hydrogen sulfide) 90.9; formed C-S in C=Cc1nc(S)cs1 89.6, C-H in CN (methylamine) 92.7; ΔH 190.2 - 182.3 = 7.9 kcal/mol

C=Cc1nc(Cl)cs1 + [H][H] (hydrogen) -> C=Cc1nccs1 + Cl (hydrogen chloride); broken C-Cl in C=Cc1nc(Cl)cs1 97.0, H-H in [H][H] (hydrogen) 104.1; formed C-H in C=Cc1nccs1 114.5, Cl-H in Cl (hydrogen chloride) 103.0; ΔH 201.1 - 217.5 = -16.4 kcal/mol

C=Cc1nc(OC)cs1 + N (ammonia) -> CON + C=Cc1nccs1; broken O-C in C=Cc1nc(OC)cs1 105.0, N-H in N (ammonia) 107.2; formed O-N in CON 55.3, C-H in C=Cc1nccs1 114.5; ΔH 212.2 - 169.8 = 42.4 kcal/mol

CC(=O)c1csc(C)n1 + Br (hydrogen bromide) -> Cc1nc(Br)cs1 + CC=O (acetaldehyde); broken C-C in CC(=O)c1csc(C)n1 101.1, Br-H in Br (hydrogen bromide) 87.2; formed C-Br in Cc1nc(Br)cs1 82.1, C-H in CC=O (acetaldehyde) 89.1; ΔH 188.3 - 171.2 = 17.1 kcal/mol

CC(=O)c1nc(F)cs1 + [H][H] (hydrogen) -> F (hydrogen fluoride) + CC(=O)c1nccs1; broken F-C in CC(=O)c1nc(F)cs1 127.2, H-H in [H][H] (hydrogen) 104.1; formed F-H in F (hydrogen fluoride) 136.3, C-H in CC(=O)c1nccs1 114.7; ΔH 231.3 - 251.0 = -19.7 kcal/mol